Computed reaction enthalpies from bond strengths (gas phase, 298.15 K, bond dissociation enthalpies in kJ/mol, ±2 kJ/mol)

C1CC2OCOCC2CO1 + chlorine, ClCl -> ClC1COCC2COCOC12 + hydrogen chloride, Cl
Broken: C-H in C1CC2OCOCC2CO1 424.8, Cl-Cl in chlorine, ClCl 242.0
Formed: C-Cl in ClC1COCC2COCOC12 338.2, H-Cl in hydrogen chloride, Cl 431.1
ΔH = 666.8 - 769.3 = -102.5 kJ/mol